## Effects of one substituent (calculated, isolated molecules, 298.15 K, ±2 kJ/mol)

### Bond dissociation enthalpy

substituent	molecule	product	bond dissociation enthalpy (kJ/mol)
hydroxy	OCOc1cccc(S)c1	[O]CO + Sc1c[c]ccc1	418.0
bromo	Sc1cccc(OCBr)c1	Sc1c[c]ccc1 + [O]CBr	418.1
mercapto	SCOc1cccc(S)c1	[O]CS + Sc1c[c]ccc1	419.6
acetyl	CC(=O)COc1cccc(S)c1	CC(=O)C[O] + Sc1c[c]ccc1	422.8
formyl	O=CCOc1cccc(S)c1	[O]CC=O + Sc1c[c]ccc1	424.0
cyclopropyl	Sc1cccc(OCC2CC2)c1	Sc1c[c]ccc1 + [O]CC1CC1	424.8
vinyl	C=CCOc1cccc(S)c1	C=CC[O] + Sc1c[c]ccc1	426.3
phenyl	Sc1cccc(OCc2ccccc2)c1	Sc1c[c]ccc1 + [O]Cc1ccccc1	426.8
ethynyl	C#CCOc1cccc(S)c1	C#CC[O] + Sc1c[c]ccc1	427.0
aminomethyl	NCCOc1cccc(S)c1	NCC[O] + Sc1c[c]ccc1	427.3
methylsulfonyl	CS(=O)(=O)COc1cccc(S)c1	CS(=O)(=O)C[O] + Sc1c[c]ccc1	427.4
acetamido	CC(=O)NCOc1cccc(S)c1	CC(=O)NC[O] + Sc1c[c]ccc1	430.3

substituent	molecule	product	bond dissociation enthalpy (kJ/mol)
tert-butyl	CC(C)(C)CSCC(F)(F)F	CC(C)(C)CS[CH]C(F)(F)F + [H]	391.2
methyl	CCSCC(F)(F)F	CCS[CH]C(F)(F)F + [H]	392.0
H	CSCC(F)(F)F	CS[CH]C(F)(F)F + [H]	392.8
carbamoyl	NC(=O)CSCC(F)(F)F	NC(=O)CS[CH]C(F)(F)F + [H]	396.5
acetamido	CC(=O)NCSCC(F)(F)F	CC(=O)NCS[CH]C(F)(F)F + [H]	397.6
vinyl	C=CCSCC(F)(F)F	C=CCS[CH]C(F)(F)F + [H]	399.2
acetyl	CC(=O)CSCC(F)(F)F	CC(=O)CS[CH]C(F)(F)F + [H]	399.3
mercapto	FC(F)(F)CSCS	FC(F)(F)[CH]SCS + [H]	401.0
formyl	O=CCSCC(F)(F)F	O=CCS[CH]C(F)(F)F + [H]	402.8
chloro	FC(F)(F)CSCCl	FC(F)(F)[CH]SCCl + [H]	403.3
bromo	FC(F)(F)CSCBr	FC(F)(F)[CH]SCBr + [H]	403.4
cyano	N#CCSCC(F)(F)F	N#CCS[CH]C(F)(F)F + [H]	406.1

### Deprotonation enthalpy

substituent	molecule	product	deprotonation enthalpy (kJ/mol)
hydroperoxy	CS(=O)(=O)CCOO	CS(=O)(=O)[CH-]COO	1482.8
acetoxy	CC(=O)OCCS(C)(=O)=O	CC(=O)OC[CH-]S(C)(=O)=O	1485.9
dimethylphosphoryl	CP(C)(=O)CCS(C)(=O)=O	CP(C)(=O)C[CH-]S(C)(=O)=O	1492.0
mercapto	CS(=O)(=O)CCS	CS(=O)(=O)[CH-]CS	1500.4
chloromethyl	CS(=O)(=O)CCCCl	CS(=O)(=O)[CH-]CCCl	1504.9
hydroxy	CS(=O)(=O)CCO	CS(=O)(=O)[CH-]CO	1507.6
4-pyridyl	CS(=O)(=O)CCc1ccncc1	CS(=O)(=O)[CH-]Cc1ccncc1	1509.8
2-oxopropyl	CC(=O)CCCS(C)(=O)=O	CC(=O)CC[CH-]S(C)(=O)=O	1528.3
benzyl	CS(=O)(=O)CCCc1ccccc1	CS(=O)(=O)[CH-]CCc1ccccc1	1531.7
allyl	C=CCCCS(C)(=O)=O	C=CCC[CH-]S(C)(=O)=O	1540.6
methyl	CCCS(C)(=O)=O	CC[CH-]S(C)(=O)=O	1545.4
H	CCS(C)(=O)=O	C[CH-]S(C)(=O)=O	1551.2